Conformers of C/C=C(/Br)C1CC1, calculated (isolated molecules, atoms numbered as in the SMILES, hydrogens last, ±0.4 kJ/mol)

| conformer | shape | ΔE (kJ/mol) |
| --- | --- | --- |
| 1 | C2-C3-C5-C6 -120° | 0.0 |
| 2 | C2-C3-C5-C6 -36° | 14.1 |